Calculated bond dissociation enthalpy by substituent (isolated molecules, 298.15 K, ±0.6 kcal/mol)

substituent  molecule               product                        bond dissociation enthalpy (kcal/mol)
2-oxopropyl  CC(=O)CCC(C=O)CC(C)=O  CC(=O)CC[C](C=O)CC(C)=O + [H]  86.6
H            CC(=O)CC(C)C=O         C[C](C=O)CC(C)=O + [H]         86.7
2-furyl      CC(=O)CC(C=O)Cc1ccco1  CC(=O)C[C](C=O)Cc1ccco1 + [H]  88.0
formyl       CC(=O)CC(C=O)CC=O      CC(=O)C[C](C=O)CC=O + [H]      88.5
methylthio   CSCC(C=O)CC(C)=O       CSC[C](C=O)CC(C)=O + [H]       88.7
acetamido    CC(=O)CC(C=O)CNC(C)=O  CC(=O)C[C](C=O)CNC(C)=O + [H]  89.4

substituent                molecule                           product                                   bond dissociation enthalpy (kcal/mol)
4-nitrophenyl              COC(O)(CCF)c1ccc([N+](=O)[O-])cc1  CO[C](O)c1ccc([N+](=O)[O-])cc1 + [CH2]CF  78.6
4-(trifluoromethyl)phenyl  COC(O)(CCF)c1ccc(C(F)(F)F)cc1      CO[C](O)c1ccc(C(F)(F)F)cc1 + [CH2]CF      81.2
methylthio                 COC(O)(CCF)SC                      CO[C](O)SC + [CH2]CF                      89.3
fluoromethyl               COC(O)(CF)CCF                      CO[C](O)CF + [CH2]CF                      89.7
methoxy                    COC(O)(CCF)OC                      CO[C](O)OC + [CH2]CF                      90.4
H                          COC(O)CCF                          CO[CH]O + [CH2]CF                         91.0